# Calculated proton affinities (gas phase, 298.15 K, machine-learned potential, ±0.5 kcal/mol)

## NCC1CCN1

| ion formed | atom | proton affinity (kcal/mol) |
| --- | --- | --- |
| NCC1CC[NH2+]1 | N | 234.6 |
| [NH3+]CC1CCN1 | N | 228.4 |

## COC(=O)CNCC(=O)O

| ion formed | atom | proton affinity (kcal/mol) |
| --- | --- | --- |
| COC(=O)C[NH2+]CC(=O)O | N | 221.6 |
| COC(=[OH+])CNCC(=O)O | O | 215.7 |

## Cc1cc([N+](=O)[O-])no1

| ion formed | atom | proton affinity (kcal/mol) |
| --- | --- | --- |
| Cc1cc([N+](=O)[O-])[nH+]o1 | N | 192.9 |

## C#Cc1cnc([N+](=O)[O-])cn1

| ion formed | atom | proton affinity (kcal/mol) |
| --- | --- | --- |
| C#Cc1cnc([N+](=O)[O-])c[nH+]1 | N | 198.7 |
| C#Cc1c[nH+]c([N+](=O)[O-])cn1 | N | 196.7 |

## O=C=CCc1ccc([N+](=O)[O-])cc1

| ion formed | atom | proton affinity (kcal/mol) |
| --- | --- | --- |
| O=[N+]([O-])c1ccc(CC=C=[OH+])cc1 | O | 159.8 |

## COc1cccc(CCC(F)(F)F)c1

| ion formed | atom | proton affinity (kcal/mol) |
| --- | --- | --- |
| C[OH+]c1cccc(CCC(F)(F)F)c1 | O | 188.1 |

## C=CC(C=O)OC=N

| ion formed | atom | proton affinity (kcal/mol) |
| --- | --- | --- |
| C=CC(C=O)OC=[NH2+] | N | 220.9 |
| C=CC(C=O)[OH+]C=N | O | 186.5 |

## O=[N+]([O-])c1ccc(C=CCO)cc1

| ion formed | atom | proton affinity (kcal/mol) |
| --- | --- | --- |
| O=[N+]([O-])c1ccc(C=CC[OH2+])cc1 | O | 185.8 |

## CC(O)=CS(C)=O

| ion formed | atom | proton affinity (kcal/mol) |
| --- | --- | --- |
| CC(O)=CS(C)=[OH+] | O | 212.6 |

## O=[N+]([O-])c1ccnc(O)n1

| ion formed | atom | proton affinity (kcal/mol) |
| --- | --- | --- |
| O=[N+]([O-])c1cc[nH+]c(O)n1 | N | 201.7 |
| O=[N+]([O-])c1ccnc(O)[nH+]1 | N | 201.5 |
| O=[N+]([O-])c1ccnc([OH2+])n1 | O | 163.3 |

## C#CC(O)(O)CCN

| ion formed | atom | proton affinity (kcal/mol) |
| --- | --- | --- |
| C#CC(O)(O)CC[NH3+] | N | 225.1 |